# Computed vibrations of CC(=O)C[P@@](C)OC[Si](C)(C)c1nncc(F)c1O, C11H18FN2O3PSi (gas phase, harmonic)

Vibrational wavenumbers, cm⁻¹: 19, 29, 52, 68, 75, 88, 105, 120, 130, 141, 143, 151, 158, 169, 174, 193, 194, 208, 230, 247, 256, 281, 310, 321, 339, 348, 362, 390, 458, 471, 535, 575, 594, 609, 629, 660, 694, 704, 711, 724, 738, 754, 771, 781, 788, 802, 833, 837, 853, 864, 886, 890, 919, 930, 944, 981, 997, 1036, 1078, 1167, 1182, 1184, 1246, 1258, 1291, 1296, 1302, 1306, 1318, 1324, 1335, 1396, 1419, 1447, 1454, 1456, 1460, 1466, 1466, 1469, 1475, 1476, 1479, 1486, 1591, 1666, 1759, 3022, 3024, 3030, 3030, 3037, 3044, 3074, 3086, 3114, 3117, 3118, 3118, 3121, 3133, 3135, 3161, 3201, 3341
Zero-point energy: 7.713 eV
Entropy at 298.15 K (vibrations below 60 cm^-1 counted as 60): 656.5 J/(mol K)
Rotational constants (GHz): 0.393, 0.281, 0.199